# Reaction enthalpies from bond strengths, calculated (isolated molecules, 298.15 K, bond dissociation enthalpies in kcal/mol, ±0.7 kcal/mol)

CS(=O)(=O)c1cccc(C(=O)OCCN)c1 + OO (hydrogen peroxide) -> NCCOC(=O)c1cccc(O)c1 + CS(=O)(=O)O; broken C-S in CS(=O)(=O)c1cccc(C(=O)OCCN)c1 82.8, O-O in OO (hydrogen peroxide) 50.1; formed C-O in NCCOC(=O)c1cccc(O)c1 111.9, S-O in CS(=O)(=O)O 90.4; ΔH 132.9 - 202.3 = -69.4 kcal/mol

CSCOC(=O)c1cccc(-c2ccccc2)c1 + CCl (chloromethane) -> C (methane) + CSC(Cl)OC(=O)c1cccc(-c2ccccc2)c1; broken H-C in CSCOC(=O)c1cccc(-c2ccccc2)c1 94.4, C-Cl in CCl (chloromethane) 83.6; formed H-C in C (methane) 104.7, C-Cl in CSC(Cl)OC(=O)c1cccc(-c2ccccc2)c1 77.0; ΔH 178.0 - 181.7 = -3.7 kcal/mol

CSCOC(=O)c1cccc(C)c1 + N (ammonia) -> CSCOC(=O)c1cccc(N)c1 + C (methane); broken C-C in CSCOC(=O)c1cccc(C)c1 103.6, N-H in N (ammonia) 107.2; formed C-N in CSCOC(=O)c1cccc(N)c1 104.5, C-H in C (methane) 104.7; ΔH 210.8 - 209.2 = 1.6 kcal/mol